Proton affinities (computed, isolated molecules, 298.15 K, from a machine-learned potential, ±0.5 kcal/mol)

CC(C)(C)NCn1cnnc1F

| ion formed | atom | proton affinity (kcal/mol) |
| --- | --- | --- |
| CC(C)(C)NCn1c[nH+]nc1F | N | 224.9 |
| CC(C)(C)NCn1cn[nH+]c1F | N | 221.5 |
| CC(C)(C)[NH2+]Cn1cnnc1F | N | 211.3 |

NCSCO

| ion formed | atom | proton affinity (kcal/mol) |
| --- | --- | --- |
| [NH3+]CSCO | N | 219.4 |
| NC[SH+]CO | S | 198.2 |

COC(=O)c1ccc(Br)o1

| ion formed | atom | proton affinity (kcal/mol) |
| --- | --- | --- |
| COC(=[OH+])c1ccc(Br)o1 | O | 203.6 |
| C[OH+]C(=O)c1ccc(Br)o1 | O | 181.6 |

CON1CCC(F)C1

| ion formed | atom | proton affinity (kcal/mol) |
| --- | --- | --- |
| CO[NH+]1CCC(F)C1 | N | 217.7 |
| C[OH+]N1CCC(F)C1 | O | 198.1 |